Calculated enthalpies of isomers of C8H12N4OS (isolated molecules, 298.15 K, ±1 kJ/mol)

isomer: relative enthalpy (kJ/mol)
Cn1nnnc1/C=C/[C@@H]1COCSC1: 1.7
Cn1nnnc1/C=C\[C@@H]1COCSC1: 0.0